## Calculated conformers of Nc1ccc([C@H]2CC[C@H](C3CC3)C2)cc1 (isolated molecules, atoms numbered as in the SMILES, hydrogens last, machine-learned potential, ±0.1 kcal/mol)

conformer: shape | ΔE (kcal/mol)
1: H16-N1-C2-C3 -28°; C4-C5-C6-C7 -68°; C8-C9-C10-C11 87° | 0.00
2: H16-N1-C2-C3 -155°; C4-C5-C6-C7 -60°; C8-C9-C10-C11 154° | 0.10
3: H16-N1-C2-C3 -155°; C4-C5-C6-C7 125°; C8-C9-C10-C11 -159° | 0.65
4: H16-N1-C2-C3 156°; C4-C5-C6-C7 -60°; C8-C9-C10-C11 -153° | 0.78
5: H16-N1-C2-C3 -27°; C4-C5-C6-C7 -64°; C8-C9-C10-C11 -44° | 0.97